# Bond strengths, calculated (gas phase, 298.15 K, some bonds left out, ±2 kJ/mol)

## CC(C)(C)CNCC(N)=O

bond	radicals formed	bond dissociation enthalpy (kJ/mol)
N-H	CC(C)(C)CNCC([NH])=O + [H]	480.9
C-H	[CH2]C(C)(C)CNCC(N)=O + [H]	428.7
C-N	CC(C)(C)CNC[C]=O + [NH2]	418.3
C-H	CC(C)(C)[CH]NCC(N)=O + [H]	395.1
N-H	CC(C)(C)C[N]CC(N)=O + [H]	390.4
C-C	[CH3] + C[C](C)CNCC(N)=O	370.7
C-H	CC(C)(C)CN[CH]C(N)=O + [H]	359.9
C-N	[CH2]C(C)(C)C + [NH]CC(N)=O	349.3
C-C	[CH2]NCC(C)(C)C + N[C]=O	342.8
C-C	C[C](C)C + [CH2]NCC(N)=O	338.7
C-N	CC(C)(C)C[NH] + [CH2]C(N)=O	338.1

## CN(C)CC(=O)C(=O)O

bond	radicals formed	bond dissociation enthalpy (kJ/mol)
C-O	CN(C)CC(=O)[C]=O + [OH]	438.3
C-H	[CH2]N(C)CC(=O)C(=O)O + [H]	388.4
C-N	[CH3] + C[N]CC(=O)C(=O)O	335.4
C-C	CN(C)C[C]=O + O=[C]O	328.5
C-C	[CH2]N(C)C + O=[C]C(=O)O	325.7
C-N	C[N]C + [CH2]C(=O)C(=O)O	294.4
C-H	CN(C)[CH]C(=O)C(=O)O + [H]	286.2

## CSCSC(=O)Cc1ccc(C#N)cc1

bond	radicals formed	bond dissociation enthalpy (kJ/mol)
C-C	CSCSC(=O)Cc1cc[c]cc1 + [C]#N	559.2
C-H	CSCSC(=O)Cc1c[c]c(C#N)cc1 + [H]	479.3
C-H	CSCSC(=O)Cc1[c]cc(C#N)cc1 + [H]	477.2
C-C	[CH2]C(=O)SCSC + N#Cc1cc[c]cc1	412.8
C-H	[CH2]SCSC(=O)Cc1ccc(C#N)cc1 + [H]	398.0
C-H	CS[CH]SC(=O)Cc1ccc(C#N)cc1 + [H]	385.0
C-H	CSCSC(=O)[CH]c1ccc(C#N)cc1 + [H]	353.4
C-S	CSC[S] + N#Cc1ccc(C[C]=O)cc1	320.1
C-S	[CH3] + N#Cc1ccc(CC(=O)SC[S])cc1	317.9
C-S	[CH2]SC + N#Cc1ccc(CC(=O)[S])cc1	298.6
C-C	CSCS[C]=O + [CH2]c1ccc(C#N)cc1	295.2
C-S	C[S] + [CH2]SC(=O)Cc1ccc(C#N)cc1	284.9

## C=CCC=NN

bond	radicals formed	bond dissociation enthalpy (kJ/mol)
C-H	[CH]=CCC=NN + [H]	465.5
C-H	C=[C]CC=NN + [H]	450.3
C-H	C=CC[C]=NN + [H]	424.0
N-H	C=CCC=N[NH] + [H]	376.3
C-C	[CH]=C + [CH2]C=NN	350.1
C-C	[CH2]C=C + [CH]=NN	327.8
C-H	C=C[CH]C=NN + [H]	311.9
N-N	C=CCC=[N] + [NH2]	258.6

## NCC1CC(c2ccccc2)CCC1=O

bond	radicals formed	bond dissociation enthalpy (kJ/mol)
C-H	NCC1CC(c2cc[c]cc2)CCC1=O + [H]	472.7
C-H	NCC1CC(c2c[c]ccc2)CCC1=O + [H]	470.9
C-H	NCC1CC(c2[c]cccc2)CCC1=O + [H]	470.0
C-C	NCC1C[CH]CCC1=O + [c]1ccccc1	426.8
N-H	[NH]CC1CC(c2ccccc2)CCC1=O + [H]	420.0
C-H	NCC1[CH]C(c2ccccc2)CCC1=O + [H]	413.3
C-H	NCC1CC(c2ccccc2)[CH]CC1=O + [H]	413.0
C-H	NCC1CC(c2ccccc2)C[CH]C1=O + [H]	390.0
C-H	N[CH]C1CC(c2ccccc2)CCC1=O + [H]	388.7
C-H	NC[C]1CC(c2ccccc2)CCC1=O + [H]	376.6
C-H	NCC1C[C](c2ccccc2)CCC1=O + [H]	371.0
C-N	[NH2] + [CH2]C1CC(c2ccccc2)CCC1=O	365.1
C-C	[CH2]N + O=C1[CH]CC(c2ccccc2)CC1	315.2

## CC(C)CNS(=O)(=O)CC=O

bond	radicals formed	bond dissociation enthalpy (kJ/mol)
C-H	[CH2]C(C)CNS(=O)(=O)CC=O + [H]	427.0
N-H	CC(C)C[N]S(=O)(=O)CC=O + [H]	422.0
C-H	C[C](C)CNS(=O)(=O)CC=O + [H]	407.7
C-H	CC(C)CNS(=O)(=O)[CH]C=O + [H]	402.2
C-H	CC(C)[CH]NS(=O)(=O)CC=O + [H]	398.9
C-N	[CH2]C(C)C + [NH]S(=O)(=O)CC=O	382.5
C-H	CC(C)CNS(=O)(=O)C[C]=O + [H]	378.6
C-C	[CH3] + C[CH]CNS(=O)(=O)CC=O	373.7
C-C	C[CH]C + [CH2]NS(=O)(=O)CC=O	354.6
C-C	[CH2]S(=O)(=O)NCC(C)C + [CH]=O	349.6
N-S	CC(C)C[NH] + O=CC[S](=O)=O	322.7
C-S	CC(C)CN[S](=O)=O + [CH2]C=O	270.8

## CC(=O)NC1=CCCC1

bond	radicals formed	bond dissociation enthalpy (kJ/mol)
C-H	CC(=O)NC1=[C]CCC1 + [H]	482.8
C-N	CC([NH])=O + [C]1=CCCC1	473.1
C-H	[CH2]C(=O)NC1=CCCC1 + [H]	408.5
C-H	CC(=O)NC1=CC[CH]C1 + [H]	405.7
N-H	CC(=O)[N]C1=CCCC1 + [H]	382.8
C-C	[CH3] + O=[C]NC1=CCCC1	368.2
C-H	CC(=O)NC1=CCC[CH]1 + [H]	358.6
C-H	CC(=O)NC1=C[CH]CC1 + [H]	349.5
C-N	C[C]=O + [NH]C1=CCCC1	332.7

## FC(F)(F)OC1C=CC=C1

bond	radicals formed	bond dissociation enthalpy (kJ/mol)
C-F	[F] + F[C](F)OC1C=CC=C1	535.5
C-H	FC(F)(F)OC1[C]=CC=C1 + [H]	491.7
C-H	FC(F)(F)OC1C=[C]C=C1 + [H]	484.2
C-O	F[C](F)F + [O]C1C=CC=C1	436.1
C-O	[O]C(F)(F)F + [CH]1C=CC=C1	319.4
C-H	FC(F)(F)O[C]1C=CC=C1 + [H]	317.4